# Computed bond dissociation enthalpies (gas phase, 298.15 K, ±0.5 kcal/mol)

## O=[N+]([O-])c1ccc(C=CC(F)F)cc1

bond,radicals formed,bond dissociation enthalpy (kcal/mol)
C-C,O=[N+]([O-])c1cc[c]cc1 + [CH]=CC(F)F,117.3
C-C,[CH]=Cc1ccc([N+](=O)[O-])cc1 + F[CH]F,104.4
C-F,O=[N+]([O-])c1ccc(C=C[CH]F)cc1 + [F],99.5
C-H,O=[N+]([O-])c1[c]cc(C=CC(F)F)cc1 + [H],115.7
C-H,O=[N+]([O-])c1c[c]c(C=CC(F)F)cc1 + [H],113.0
C-H,O=[N+]([O-])c1ccc([C]=CC(F)F)cc1 + [H],103.4
C-H,O=[N+]([O-])c1ccc(C=[C]C(F)F)cc1 + [H],112.4
C-H,O=[N+]([O-])c1ccc(C=C[C](F)F)cc1 + [H],84.6
C-N,O=[N+][O-] + FC(F)C=Cc1cc[c]cc1,73.1

## OB(O)C=CB(O)O

bond,radicals formed,bond dissociation enthalpy (kcal/mol)
B-O,[OH] + O[B]C=CB(O)O,150.0
C-B,O[B]O + [CH]=CB(O)O,113.9
O-H,[O]B(O)C=CB(O)O + [H],116.7
C-H,OB(O)[C]=CB(O)O + [H],101.9

## OB(O)C=CC(F)F

bond,radicals formed,bond dissociation enthalpy (kcal/mol)
B-O,[OH] + O[B]C=CC(F)F,148.7
C-B,O[B]O + [CH]=CC(F)F,116.0
C-C,[CH]=CB(O)O + F[CH]F,102.0
C-F,OB(O)C=C[CH]F + [F],102.9
O-H,[O]B(O)C=CC(F)F + [H],115.4
C-H,OB(O)[C]=CC(F)F + [H],104.5
C-H,OB(O)C=[C]C(F)F + [H],109.7
C-H,OB(O)C=C[C](F)F + [H],86.8

## OB(O)C=CC1CCC1

bond,radicals formed,bond dissociation enthalpy (kcal/mol)
B-O,[OH] + O[B]C=CC1CCC1,147.6
C-B,O[B]O + [CH]=CC1CCC1,116.3
C-C,[CH]=CB(O)O + [CH]1CCC1,100.1
O-H,[O]B(O)C=CC1CCC1 + [H],114.7
C-H,OB(O)[C]=CC1CCC1 + [H],104.4
C-H,OB(O)C=[C]C1CCC1 + [H],105.6
C-H,OB(O)C=C[C]1CCC1 + [H],82.6
C-H,OB(O)C=CC1[CH]CC1 + [H],100.8
C-H,OB(O)C=CC1C[CH]C1 + [H],100.7

## OB(O)C=CC1CO1

bond,radicals formed,bond dissociation enthalpy (kcal/mol)
B-O,[OH] + O[B]C=CC1CO1,149.5
C-B,O[B]O + [CH]=CC1CO1,118.1
C-C,[CH]=CB(O)O + [CH]1CO1,106.6
O-H,[O]B(O)C=CC1CO1 + [H],116.0
C-H,OB(O)[C]=CC1CO1 + [H],105.8
C-H,OB(O)C=[C]C1CO1 + [H],104.2
C-H,OB(O)C=C[C]1CO1 + [H],91.2
C-H,OB(O)C=CC1[CH]O1 + [H],104.1

## OB(O)C=CCF

bond,radicals formed,bond dissociation enthalpy (kcal/mol)
B-O,[OH] + O[B]C=CCF,147.9
C-B,O[B]O + [CH]=CCF,115.9
C-C,[CH]=CB(O)O + [CH2]F,99.3
C-F,[CH2]C=CB(O)O + [F],95.0
O-H,[O]B(O)C=CCF + [H],115.1
C-H,OB(O)[C]=CCF + [H],104.2
C-H,OB(O)C=[C]CF + [H],104.9
C-H,OB(O)C=C[CH]F + [H],82.2